Geometry, computed (isolated molecules, Å, at the energy minimum):

36
C12H17N4O2P
C 1.334 2.538 -0.806
H 2.723 -2.169 3.258
H -0.849 -3.232 0.880
H 3.143 1.115 0.508
N -2.305 -0.158 -4.171
H 4.647 -0.616 3.305
H -3.244 1.625 -4.902
H -1.113 -1.035 0.219
H -1.565 -1.456 -2.647
H 0.805 3.213 -1.478
H -3.411 2.287 -2.234
C -1.102 1.306 -0.184
H -1.248 -3.890 2.487
O 0.404 -2.754 2.472
N 4.404 -0.245 2.404
C -2.904 1.072 -4.044
H 2.367 2.485 -1.146
H 1.305 2.939 0.208
C -0.895 -3.019 1.946
C 2.363 -1.521 2.472
H 4.777 0.670 2.224
N -2.439 0.383 -2.023
H -1.360 2.303 -0.547
C 1.303 0.013 0.473
H -1.563 -2.177 2.114
C -2.995 1.426 -2.726
C -2.035 -0.535 -2.940
O -2.008 -0.956 -0.175
N 0.554 -1.003 0.971
C -2.228 0.354 -0.578
C 1.091 -1.733 1.939
H -3.160 0.711 -0.131
P 0.540 0.888 -0.944
C 2.571 0.302 0.931
C 3.123 -0.483 1.961
H -1.030 1.351 0.904

Structure: COc1cc(N)cc([P@](C)C[C@H](O)n2ccnc2)n1

36
C12H17N4O2P
O 1.405 -0.928 2.927
C -1.553 -3.919 -2.550
H 0.849 1.038 4.403
H -1.529 2.835 -2.360
H 2.089 -2.787 2.614
C 0.420 -0.943 -2.057
H -2.058 2.506 -0.694
C -1.057 -2.969 -1.700
C 0.337 1.557 0.660
H -1.258 0.325 -2.419
O 1.355 -1.272 -1.080
C -0.572 0.120 -1.595
P 0.239 1.727 -1.164
H 1.166 -0.769 -0.262
H 0.940 -0.587 -2.951
C -1.223 2.831 -1.314
C 0.689 1.233 3.353
N -1.115 -3.697 -3.835
H 0.845 -2.278 1.446
H -0.116 4.398 3.367
N 0.793 0.363 1.112
H -1.160 -0.259 -0.757
H -0.323 3.548 1.111
C 1.725 -1.968 2.004
N -0.291 -2.139 -2.482
C 0.226 2.452 2.888
H -1.157 -2.823 -0.640
H 0.160 -2.153 -4.565
H 2.496 -1.648 1.307
H 0.286 3.420 4.675
N -0.107 3.470 3.752
C 0.956 0.229 2.421
H -0.952 3.852 -1.052
C 0.046 2.610 1.501
C -0.362 -2.624 -3.749
H -2.191 -4.752 -2.311

Structure: COc1cc(N)cc([P@](C)C[C@@H](O)n2ccnc2)n1